**Geometry, computed (gas phase, Å, at the energy minimum)**

20
C8H4F6O2
O -0.249 0.420 -1.969
C -2.509 -0.383 1.209
H 2.332 0.034 -1.758
C 0.303 -0.914 1.399
C 1.684 -1.087 1.376
F -0.799 2.387 -1.075
F 0.937 2.274 -2.324
F -2.179 0.348 2.272
F -1.018 2.021 -3.187
F -3.725 -0.048 0.830
H 2.173 -1.494 2.248
C -0.332 -0.386 0.284
C -0.280 1.762 -2.127
H 3.497 -0.893 0.244
C 1.787 -0.230 -0.864
C 0.417 -0.043 -0.839
H -0.257 -1.188 2.278
F -2.522 -1.660 1.591
O -1.689 -0.168 0.159
C 2.428 -0.751 0.254

Structure: FC(F)(F)Oc1ccccc1OC(F)(F)F